Bond lengths and angles of CSc1ccc(NC(=O)Nc2cc3ccccc3c(N)n2)cc1, computed (gas phase, atoms numbered as in the SMILES, hydrogens last)

{"bond": "C1-S2", "length_angstrom": 1.794}
{"bond": "S2-C3", "length_angstrom": 1.760}
{"bond": "C3:C4", "length_angstrom": 1.399}
{"bond": "C4:C5", "length_angstrom": 1.382}
{"bond": "C5:C6", "length_angstrom": 1.400}
{"bond": "C6-N7", "length_angstrom": 1.402}
{"bond": "N7-C8", "length_angstrom": 1.356}
{"bond": "C8=O9", "length_angstrom": 1.218}
{"bond": "C8-N10", "length_angstrom": 1.398}
{"bond": "N10-C11", "length_angstrom": 1.389}
{"bond": "C11:C12", "length_angstrom": 1.376}
{"bond": "C12:C13", "length_angstrom": 1.409}
{"bond": "C13:C14", "length_angstrom": 1.419}
{"bond": "C14:C15", "length_angstrom": 1.370}
{"bond": "C15:C16", "length_angstrom": 1.412}
{"bond": "C16:C17", "length_angstrom": 1.372}
{"bond": "C17:C18", "length_angstrom": 1.414}
{"bond": "C18:C19", "length_angstrom": 1.428}
{"bond": "C19-N20", "length_angstrom": 1.374}
{"bond": "C19:N21", "length_angstrom": 1.317}
{"bond": "C6:C22", "length_angstrom": 1.392}
{"bond": "C22:C23", "length_angstrom": 1.394}
{"bond": "C23:C3", "length_angstrom": 1.391}
{"bond": "N21:C11", "length_angstrom": 1.354}
{"bond": "C18:C13", "length_angstrom": 1.414}
{"bond": "C1-H24", "length_angstrom": 1.087}
{"bond": "C1-H25", "length_angstrom": 1.088}
{"bond": "C1-H26", "length_angstrom": 1.088}
{"bond": "C4-H27", "length_angstrom": 1.082}
{"bond": "C5-H28", "length_angstrom": 1.083}
{"bond": "N7-H29", "length_angstrom": 1.015}
{"bond": "N10-H30", "length_angstrom": 1.006}
{"bond": "C12-H31", "length_angstrom": 1.081}
{"bond": "C14-H32", "length_angstrom": 1.082}
{"bond": "C15-H33", "length_angstrom": 1.081}
{"bond": "C16-H34", "length_angstrom": 1.080}
{"bond": "C17-H35", "length_angstrom": 1.081}
{"bond": "N20-H36", "length_angstrom": 1.003}
{"bond": "N20-H37", "length_angstrom": 1.005}
{"bond": "C22-H38", "length_angstrom": 1.077}
{"bond": "C23-H39", "length_angstrom": 1.080}

{"angle": "C1-S2-C3", "value_degrees": 102.5}
{"angle": "S2-C3-C4", "value_degrees": 116.7}
{"angle": "S2-C3-C23", "value_degrees": 124.8}
{"angle": "C4-C3-C23", "value_degrees": 118.5}
{"angle": "C3-C4-C5", "value_degrees": 120.5}
{"angle": "C4-C5-C6", "value_degrees": 121.0}
{"angle": "C5-C6-N7", "value_degrees": 116.6}
{"angle": "C5-C6-C22", "value_degrees": 118.9}
{"angle": "N7-C6-C22", "value_degrees": 124.5}
{"angle": "C6-N7-C8", "value_degrees": 127.1}
{"angle": "N7-C8-O9", "value_degrees": 126.2}
{"angle": "N7-C8-N10", "value_degrees": 115.4}
{"angle": "O9-C8-N10", "value_degrees": 118.4}
{"angle": "C8-N10-C11", "value_degrees": 133.6}